## Computed bond dissociation enthalpies (gas phase, 298.15 K, some bonds left out, ±2 kJ/mol)

### CC(=O)C1CC(N(C)C)C(NN)(NNCCc2nnsn2)C1

{"bond": "C-C", "radicals_formed": "methyl radical, [CH3] + CN(C)C1CC([C]=O)CC1(NN)NNCCc1nnsn1", "bond_dissociation_enthalpy_kj_per_mol": 363.6}
{"bond": "C-C", "radicals_formed": "acetyl radical, C[C]=O + CN(C)C1C[CH]CC1(NN)NNCCc1nnsn1", "bond_dissociation_enthalpy_kj_per_mol": 348.1}
{"bond": "C-N", "radicals_formed": "CC(=O)C1C[CH]C(NN)(NNCCc2nnsn2)C1 + C[N]C", "bond_dissociation_enthalpy_kj_per_mol": 324.3}
{"bond": "C-N", "radicals_formed": "C[N]C1CC(C(C)=O)CC1(NN)NNCCc1nnsn1 + methyl radical, [CH3]", "bond_dissociation_enthalpy_kj_per_mol": 322.2}
{"bond": "C-N", "radicals_formed": "CC(=O)C1C[C](NNCCc2nnsn2)C(N(C)C)C1 + [NH]N", "bond_dissociation_enthalpy_kj_per_mol": 271.3}
{"bond": "N-N", "radicals_formed": "CC(=O)C1CC(N(C)C)C([NH])(NNCCc2nnsn2)C1 + amino radical, [NH2]", "bond_dissociation_enthalpy_kj_per_mol": 275.3}
{"bond": "C-N", "radicals_formed": "CC(=O)C1C[C](NN)C(N(C)C)C1 + [NH]NCCc1nnsn1", "bond_dissociation_enthalpy_kj_per_mol": 262.9}
{"bond": "N-N", "radicals_formed": "CC(=O)C1CC(N(C)C)C([NH])(NN)C1 + [NH]CCc1nnsn1", "bond_dissociation_enthalpy_kj_per_mol": 266.4}
{"bond": "C-N", "radicals_formed": "CC(=O)C1CC(N(C)C)C(N[NH])(NN)C1 + [CH2]Cc1nnsn1", "bond_dissociation_enthalpy_kj_per_mol": 286.5}
{"bond": "C-C", "radicals_formed": "[CH2]NNC1(NN)CC(C(C)=O)CC1N(C)C + [CH2]c1nnsn1", "bond_dissociation_enthalpy_kj_per_mol": 330.2}
{"bond": "C-C", "radicals_formed": "[CH2]CNNC1(NN)CC(C(C)=O)CC1N(C)C + [c]1nnsn1", "bond_dissociation_enthalpy_kj_per_mol": 471.8}
{"bond": "C-H", "radicals_formed": "[CH2]C(=O)C1CC(N(C)C)C(NN)(NNCCc2nnsn2)C1 + hydrogen atom, [H]", "bond_dissociation_enthalpy_kj_per_mol": 405.9}
{"bond": "C-H", "radicals_formed": "CC(=O)[C]1CC(N(C)C)C(NN)(NNCCc2nnsn2)C1 + hydrogen atom, [H]", "bond_dissociation_enthalpy_kj_per_mol": 372.8}
{"bond": "C-H", "radicals_formed": "CC(=O)C1[CH]C(N(C)C)C(NN)(NNCCc2nnsn2)C1 + hydrogen atom, [H]", "bond_dissociation_enthalpy_kj_per_mol": 411.4}
{"bond": "C-H", "radicals_formed": "CC(=O)C1C[C](N(C)C)C(NN)(NNCCc2nnsn2)C1 + hydrogen atom, [H]", "bond_dissociation_enthalpy_kj_per_mol": 388.4}
{"bond": "C-H", "radicals_formed": "[CH2]N(C)C1CC(C(C)=O)CC1(NN)NNCCc1nnsn1 + hydrogen atom, [H]", "bond_dissociation_enthalpy_kj_per_mol": 392.0}
{"bond": "N-H", "radicals_formed": "CC(=O)C1CC(N(C)C)C([N]N)(NNCCc2nnsn2)C1 + hydrogen atom, [H]", "bond_dissociation_enthalpy_kj_per_mol": 339.3}
{"bond": "N-H", "radicals_formed": "CC(=O)C1CC(N(C)C)C(N[NH])(NNCCc2nnsn2)C1 + hydrogen atom, [H]", "bond_dissociation_enthalpy_kj_per_mol": 334.9}
{"bond": "N-H", "radicals_formed": "CC(=O)C1CC(N(C)C)C([N]NCCc2nnsn2)(NN)C1 + hydrogen atom, [H]", "bond_dissociation_enthalpy_kj_per_mol": 345.3}
{"bond": "N-H", "radicals_formed": "CC(=O)C1CC(N(C)C)C(NN)(N[N]CCc2nnsn2)C1 + hydrogen atom, [H]", "bond_dissociation_enthalpy_kj_per_mol": 331.5}
{"bond": "C-H", "radicals_formed": "CC(=O)C1CC(N(C)C)C(NN)(NN[CH]Cc2nnsn2)C1 + hydrogen atom, [H]", "bond_dissociation_enthalpy_kj_per_mol": 403.4}
{"bond": "C-H", "radicals_formed": "CC(=O)C1CC(N(C)C)C(NN)(NNC[CH]c2nnsn2)C1 + hydrogen atom, [H]", "bond_dissociation_enthalpy_kj_per_mol": 384.4}
{"bond": "C-H", "radicals_formed": "CC(=O)C1[CH]C(NN)(NNCCc2nnsn2)C(N(C)C)C1 + hydrogen atom, [H]", "bond_dissociation_enthalpy_kj_per_mol": 419.5}

### COc1cccc(NCSC)c1

{"bond": "C-O", "radicals_formed": "methyl radical, [CH3] + CSCNc1cccc([O])c1", "bond_dissociation_enthalpy_kj_per_mol": 268.1}
{"bond": "C-O", "radicals_formed": "methoxy radical, C[O] + CSCNc1c[c]ccc1", "bond_dissociation_enthalpy_kj_per_mol": 425.4}
{"bond": "C-N", "radicals_formed": "COc1c[c]ccc1 + CSC[NH]", "bond_dissociation_enthalpy_kj_per_mol": 418.8}
{"bond": "C-N", "radicals_formed": "COc1cccc([NH])c1 + [CH2]SC", "bond_dissociation_enthalpy_kj_per_mol": 273.2}
{"bond": "C-S", "radicals_formed": "[CH2]Nc1cccc(OC)c1 + C[S]", "bond_dissociation_enthalpy_kj_per_mol": 269.5}
{"bond": "C-S", "radicals_formed": "COc1cccc(NC[S])c1 + methyl radical, [CH3]", "bond_dissociation_enthalpy_kj_per_mol": 307.2}
{"bond": "C-H", "radicals_formed": "[CH2]Oc1cccc(NCSC)c1 + hydrogen atom, [H]", "bond_dissociation_enthalpy_kj_per_mol": 408.1}
{"bond": "C-H", "radicals_formed": "COc1[c]ccc(NCSC)c1 + hydrogen atom, [H]", "bond_dissociation_enthalpy_kj_per_mol": 474.8}
{"bond": "C-H", "radicals_formed": "COc1c[c]cc(NCSC)c1 + hydrogen atom, [H]", "bond_dissociation_enthalpy_kj_per_mol": 469.8}
{"bond": "C-H", "radicals_formed": "COc1cc[c]c(NCSC)c1 + hydrogen atom, [H]", "bond_dissociation_enthalpy_kj_per_mol": 474.0}
{"bond": "N-H", "radicals_formed": "COc1cccc([N]CSC)c1 + hydrogen atom, [H]", "bond_dissociation_enthalpy_kj_per_mol": 367.3}
{"bond": "C-H", "radicals_formed": "COc1cccc(N[CH]SC)c1 + hydrogen atom, [H]", "bond_dissociation_enthalpy_kj_per_mol": 366.6}
{"bond": "C-H", "radicals_formed": "[CH2]SCNc1cccc(OC)c1 + hydrogen atom, [H]", "bond_dissociation_enthalpy_kj_per_mol": 396.1}
{"bond": "C-H", "radicals_formed": "COc1[c]c(NCSC)ccc1 + hydrogen atom, [H]", "bond_dissociation_enthalpy_kj_per_mol": 469.1}

### C#CCC1C=C(c2ccco2)C1

{"bond": "C-C", "radicals_formed": "[C]#C + [CH2]C1C=C(c2ccco2)C1", "bond_dissociation_enthalpy_kj_per_mol": 522.8}
{"bond": "C-C", "radicals_formed": "C#C[CH2] + [CH]1C=C(c2ccco2)C1", "bond_dissociation_enthalpy_kj_per_mol": 270.8}
{"bond": "C-C", "radicals_formed": "C#CCC1C=[C]C1 + [c]1ccco1", "bond_dissociation_enthalpy_kj_per_mol": 541.2}
{"bond": "C-H", "radicals_formed": "[C]#CCC1C=C(c2ccco2)C1 + hydrogen atom, [H]", "bond_dissociation_enthalpy_kj_per_mol": 557.2}
{"bond": "C-H", "radicals_formed": "C#C[CH]C1C=C(c2ccco2)C1 + hydrogen atom, [H]", "bond_dissociation_enthalpy_kj_per_mol": 372.0}
{"bond": "C-H", "radicals_formed": "C#CC[C]1C=C(c2ccco2)C1 + hydrogen atom, [H]", "bond_dissociation_enthalpy_kj_per_mol": 352.5}
{"bond": "C-H", "radicals_formed": "C#CCC1[C]=C(c2ccco2)C1 + hydrogen atom, [H]", "bond_dissociation_enthalpy_kj_per_mol": 472.4}
{"bond": "C-H", "radicals_formed": "C#CCC1C=C(c2[c]cco2)C1 + hydrogen atom, [H]", "bond_dissociation_enthalpy_kj_per_mol": 502.8}
{"bond": "C-H", "radicals_formed": "C#CCC1C=C(c2c[c]co2)C1 + hydrogen atom, [H]", "bond_dissociation_enthalpy_kj_per_mol": 502.0}
{"bond": "C-H", "radicals_formed": "C#CCC1C=C(c2cc[c]o2)C1 + hydrogen atom, [H]", "bond_dissociation_enthalpy_kj_per_mol": 500.9}
{"bond": "C-H", "radicals_formed": "C#CCC1[CH]C(c2ccco2)=C1 + hydrogen atom, [H]", "bond_dissociation_enthalpy_kj_per_mol": 388.9}

### C[Si](C)(C)C1C(=O)OCC1N

{"bond": "C-Si", "radicals_formed": "methyl radical, [CH3] + C[Si](C)C1C(=O)OCC1N", "bond_dissociation_enthalpy_kj_per_mol": 389.5}
{"bond": "C-Si", "radicals_formed": "C[Si](C)C + NC1[CH]C(=O)OC1", "bond_dissociation_enthalpy_kj_per_mol": 371.6}
{"bond": "C-N", "radicals_formed": "C[Si](C)(C)C1[CH]COC1=O + amino radical, [NH2]", "bond_dissociation_enthalpy_kj_per_mol": 348.6}
{"bond": "C-H", "radicals_formed": "[CH2][Si](C)(C)C1C(=O)OCC1N + hydrogen atom, [H]", "bond_dissociation_enthalpy_kj_per_mol": 422.6}
{"bond": "C-H", "radicals_formed": "C[Si](C)(C)[C]1C(=O)OCC1N + hydrogen atom, [H]", "bond_dissociation_enthalpy_kj_per_mol": 388.8}
{"bond": "C-H", "radicals_formed": "C[Si](C)(C)C1C(=O)O[CH]C1N + hydrogen atom, [H]", "bond_dissociation_enthalpy_kj_per_mol": 403.3}
{"bond": "C-H", "radicals_formed": "C[Si](C)(C)C1[C](N)COC1=O + hydrogen atom, [H]", "bond_dissociation_enthalpy_kj_per_mol": 380.3}
{"bond": "N-H", "radicals_formed": "C[Si](C)(C)C1C(=O)OCC1[NH] + hydrogen atom, [H]", "bond_dissociation_enthalpy_kj_per_mol": 422.6}

### CC(=O)Oc1ccc(C=O)cc1

{"bond": "C-C", "radicals_formed": "methyl radical, [CH3] + O=[C]Oc1ccc(C=O)cc1", "bond_dissociation_enthalpy_kj_per_mol": 391.5}
{"bond": "C-O", "radicals_formed": "acetyl radical, C[C]=O + [O]c1ccc(C=O)cc1", "bond_dissociation_enthalpy_kj_per_mol": 320.9}
{"bond": "C-O", "radicals_formed": "CC([O])=O + O=Cc1cc[c]cc1", "bond_dissociation_enthalpy_kj_per_mol": 419.0}
{"bond": "C-C", "radicals_formed": "CC(=O)Oc1cc[c]cc1 + formyl radical, [CH]=O", "bond_dissociation_enthalpy_kj_per_mol": 417.7}
{"bond": "C-H", "radicals_formed": "[CH2]C(=O)Oc1ccc(C=O)cc1 + hydrogen atom, [H]", "bond_dissociation_enthalpy_kj_per_mol": 412.0}
{"bond": "C-H", "radicals_formed": "CC(=O)Oc1[c]cc(C=O)cc1 + hydrogen atom, [H]", "bond_dissociation_enthalpy_kj_per_mol": 475.5}
{"bond": "C-H", "radicals_formed": "CC(=O)Oc1c[c]c(C=O)cc1 + hydrogen atom, [H]", "bond_dissociation_enthalpy_kj_per_mol": 475.1}
{"bond": "C-H", "radicals_formed": "CC(=O)Oc1ccc([C]=O)cc1 + hydrogen atom, [H]", "bond_dissociation_enthalpy_kj_per_mol": 380.8}

### COc1ccc(C(C)CN)cc1

{"bond": "C-O", "radicals_formed": "methyl radical, [CH3] + CC(CN)c1ccc([O])cc1", "bond_dissociation_enthalpy_kj_per_mol": 267.4}
{"bond": "C-O", "radicals_formed": "methoxy radical, C[O] + CC(CN)c1cc[c]cc1", "bond_dissociation_enthalpy_kj_per_mol": 425.7}
{"bond": "C-C", "radicals_formed": "COc1cc[c]cc1 + C[CH]CN", "bond_dissociation_enthalpy_kj_per_mol": 431.7}
{"bond": "C-C", "radicals_formed": "COc1ccc([CH]CN)cc1 + methyl radical, [CH3]", "bond_dissociation_enthalpy_kj_per_mol": 326.8}
{"bond": "C-C", "radicals_formed": "C[CH]c1ccc(OC)cc1 + [CH2]N", "bond_dissociation_enthalpy_kj_per_mol": 292.4}
{"bond": "C-N", "radicals_formed": "[CH2]C(C)c1ccc(OC)cc1 + amino radical, [NH2]", "bond_dissociation_enthalpy_kj_per_mol": 362.7}
{"bond": "C-H", "radicals_formed": "[CH2]Oc1ccc(C(C)CN)cc1 + hydrogen atom, [H]", "bond_dissociation_enthalpy_kj_per_mol": 407.9}
{"bond": "C-H", "radicals_formed": "COc1[c]cc(C(C)CN)cc1 + hydrogen atom, [H]", "bond_dissociation_enthalpy_kj_per_mol": 470.3}
{"bond": "C-H", "radicals_formed": "COc1c[c]c(C(C)CN)cc1 + hydrogen atom, [H]", "bond_dissociation_enthalpy_kj_per_mol": 468.0}
{"bond": "C-H", "radicals_formed": "COc1ccc([C](C)CN)cc1 + hydrogen atom, [H]", "bond_dissociation_enthalpy_kj_per_mol": 369.4}
{"bond": "C-H", "radicals_formed": "[CH2]C(CN)c1ccc(OC)cc1 + hydrogen atom, [H]", "bond_dissociation_enthalpy_kj_per_mol": 424.1}
{"bond": "C-H", "radicals_formed": "COc1ccc(C(C)[CH]N)cc1 + hydrogen atom, [H]", "bond_dissociation_enthalpy_kj_per_mol": 383.5}
{"bond": "N-H", "radicals_formed": "COc1ccc(C(C)C[NH])cc1 + hydrogen atom, [H]", "bond_dissociation_enthalpy_kj_per_mol": 420.3}

### O=C(O)C1CCCC(C(F)(F)F)O1

{"bond": "C-O", "radicals_formed": "O=[C]C1CCCC(C(F)(F)F)O1 + hydroxyl radical, [OH]", "bond_dissociation_enthalpy_kj_per_mol": 456.7}
{"bond": "C-C", "radicals_formed": "O=[C]O + FC(F)(F)C1CCC[CH]O1", "bond_dissociation_enthalpy_kj_per_mol": 368.5}
{"bond": "C-C", "radicals_formed": "O=C(O)C1CCC[CH]O1 + F[C](F)F", "bond_dissociation_enthalpy_kj_per_mol": 400.6}
{"bond": "C-F", "radicals_formed": "O=C(O)C1CCCC([C](F)F)O1 + fluorine atom, [F]", "bond_dissociation_enthalpy_kj_per_mol": 532.3}
{"bond": "O-H", "radicals_formed": "[O]C(=O)C1CCCC(C(F)(F)F)O1 + hydrogen atom, [H]", "bond_dissociation_enthalpy_kj_per_mol": 464.5}
{"bond": "C-H", "radicals_formed": "O=C(O)C1[CH]CCC(C(F)(F)F)O1 + hydrogen atom, [H]", "bond_dissociation_enthalpy_kj_per_mol": 422.6}
{"bond": "C-H", "radicals_formed": "O=C(O)C1C[CH]CC(C(F)(F)F)O1 + hydrogen atom, [H]", "bond_dissociation_enthalpy_kj_per_mol": 417.2}
{"bond": "C-H", "radicals_formed": "O=C(O)C1CC[CH]C(C(F)(F)F)O1 + hydrogen atom, [H]", "bond_dissociation_enthalpy_kj_per_mol": 424.7}
{"bond": "C-H", "radicals_formed": "O=C(O)C1CCC[C](C(F)(F)F)O1 + hydrogen atom, [H]", "bond_dissociation_enthalpy_kj_per_mol": 405.9}

### C=CC1CC1c1ccco1

{"bond": "C-C", "radicals_formed": "vinyl radical, [CH]=C + [CH]1CC1c1ccco1", "bond_dissociation_enthalpy_kj_per_mol": 458.7}
{"bond": "C-C", "radicals_formed": "C=CC1[CH]C1 + [c]1ccco1", "bond_dissociation_enthalpy_kj_per_mol": 504.6}
{"bond": "C-H", "radicals_formed": "[CH]=CC1CC1c1ccco1 + hydrogen atom, [H]", "bond_dissociation_enthalpy_kj_per_mol": 462.7}
{"bond": "C-H", "radicals_formed": "C=[C]C1CC1c1ccco1 + hydrogen atom, [H]", "bond_dissociation_enthalpy_kj_per_mol": 446.6}
{"bond": "C-H", "radicals_formed": "C=C[C]1CC1c1ccco1 + hydrogen atom, [H]", "bond_dissociation_enthalpy_kj_per_mol": 402.3}
{"bond": "C-H", "radicals_formed": "C=CC1[CH]C1c1ccco1 + hydrogen atom, [H]", "bond_dissociation_enthalpy_kj_per_mol": 451.0}
{"bond": "C-H", "radicals_formed": "C=CC1C[C]1c1ccco1 + hydrogen atom, [H]", "bond_dissociation_enthalpy_kj_per_mol": 398.3}
{"bond": "C-H", "radicals_formed": "C=CC1CC1c1[c]cco1 + hydrogen atom, [H]", "bond_dissociation_enthalpy_kj_per_mol": 502.2}
{"bond": "C-H", "radicals_formed": "C=CC1CC1c1c[c]co1 + hydrogen atom, [H]", "bond_dissociation_enthalpy_kj_per_mol": 500.7}
{"bond": "C-H", "radicals_formed": "C=CC1CC1c1cc[c]o1 + hydrogen atom, [H]", "bond_dissociation_enthalpy_kj_per_mol": 501.6}